Proton affinities, computed (gas phase, 298.15 K, machine-learned potential, ±2 kJ/mol)

COS(=O)(=O)c1cccc(P(C)C)c1

ion formed	atom	proton affinity (kJ/mol)
COS(=O)(=O)c1cccc([PH+](C)C)c1	P	940
COS(=O)(=[OH+])c1cccc(P(C)C)c1	O	818
C[OH+]S(=O)(=O)c1cccc(P(C)C)c1	O	771

COS(=O)(=O)c1cccc(S(C)=O)c1

ion formed	atom	proton affinity (kJ/mol)
COS(=O)(=O)c1cccc(S(C)=[OH+])c1	O	879
COS(=O)(=[OH+])c1cccc(S(C)=O)c1	O	808
C[OH+]S(=O)(=O)c1cccc(S(C)=O)c1	O	760